# Calculated electron affinities of radicals (gas phase, 298.15 K, from a machine-learned potential, ±0.5 kcal/mol)

radical,anion,electron affinity (kcal/mol)
CC(C)c1cccc(C([O])=O)n1,CC(C)c1cccc(C(=O)[O-])n1,81.6
CC(C)c1nc(C[O])co1,CC(C)c1nc(C[O-])co1,48.4